Reaction energies, computed (gas phase, 298.15 K, ±2 to 4 kJ/mol)

reaction	type	heat of reaction (kJ/mol)
CC(=O)c1ncon1 + [H][H] (hydrogen) → CC(O)c1ncon1	hydrogenation of the C=O bond	-75
CC(=O)c1ncon1 + ClCl (chlorine) → O=C(CCl)c1ncon1 + Cl (hydrogen chloride)	chlorination of a saturated carbon	-95
CC(=O)c1ncon1 + O[N+](=O)[O-] (nitric acid) → CC(=O)c1noc([N+](=O)[O-])n1 + O (water)	nitration of the aromatic ring with nitric acid	-58
CC(=O)c1ncon1 + CN (methylamine) → CN=C(C)c1ncon1 + O (water)	imine formation with methylamine	-12
CC(=O)CC=CCN(C)C + ClCl (chlorine) → CC(=O)CC=CCN(C)CCl + Cl (hydrogen chloride)	chlorination of a saturated carbon	-145
CC(=O)CC=CCN(C)C + BrBr (bromine) → CC(=O)CC(Br)C(Br)CN(C)C	addition of bromine to the C=C bond	-130
CC(=O)CC=CCN(C)C + [H][H] (hydrogen) → CC(=O)CCCCN(C)C	hydrogenation of the C=C bond	-123
CC(=O)CC=CCN(C)C + C#N (hydrogen cyanide) → CN(C)CC=CCC(C)(O)C#N	addition of hydrogen cyanide to the carbonyl group	-53
O=CCN=CCO + ClCl (chlorine) → O=CCN=CC(O)Cl + Cl (hydrogen chloride)	chlorination of a saturated carbon	-134
O=CCN=CCO + CN (methylamine) → CN=CCN=CCO + O (water)	imine formation with methylamine	-25
O=CCN=CCO → O=CC=NCC=O + [H][H] (hydrogen)	loss of hydrogen from the alcohol	86
O=CCN=CCO + [H][H] (hydrogen) → O=CCNCCO	hydrogenation of the C=N bond	-86
C=Cc1ccnc(C=C)n1 + C=CC=C (1,3-butadiene) → C=Cc1nccc(C2CC=CCC2)n1	Diels-Alder reaction with 1,3-butadiene	-160
C=Cc1ccnc(C=C)n1 + ClCl (chlorine) → C=Cc1cc(Cl)nc(C=C)n1 + Cl (hydrogen chloride)	chlorination of the aromatic ring	-131
C=Cc1ccnc(C=C)n1 + O[N+](=O)[O-] (nitric acid) → C=Cc1ncc([N+](=O)[O-])c(C=C)n1 + O (water)	nitration of the aromatic ring with nitric acid	-100
C=Cc1ccnc(C=C)n1 + [H][H] (hydrogen) → C=Cc1ccnc(CC)n1	hydrogenation of the C=C bond	-120
CCC(N)C(=O)OCC(C)(C)C + ClCl (chlorine) → CCC(N)(Cl)C(=O)OCC(C)(C)C + Cl (hydrogen chloride)	chlorination of a saturated carbon	-142
CCC(N)C(=O)OCC(C)(C)C + O (water) → CC(C)(C)CO + CCC(N)C(=O)O	hydrolysis of the C(=O)-O bond	22
CCC(N)C(=O)OCC(C)(C)C + C (methane) → CC (ethane) + CCC(N)C(=O)OCC(C)C	exchange of groups with methane	22
CCC(N)C(=O)OCC(C)(C)C + ClCl (chlorine) → CC(C)(C)COC(=O)C(N)CCCl + Cl (hydrogen chloride)	chlorination of a saturated carbon	-117
C=CCC1C=CCC1 + [H][H] (hydrogen) → CCCC1C=CCC1	hydrogenation of the C=C bond	-125
C=CCC1C=CCC1 + O (water) → C=CCC1CCCC1O	addition of water to the C=C bond	-39
C=CCC1C=CCC1 + Cl (hydrogen chloride) → CC(Cl)CC1C=CCC1	addition of hydrogen chloride to the C=C bond	-76
C=CCC1C=CCC1 + BrBr (bromine) → C=CCC1CCC(Br)C1Br	addition of bromine to the C=C bond	-126
C#Cc1nn[nH]n1 + [H][H] (hydrogen) → C=Cc1nn[nH]n1	hydrogenation of the C#C bond to C=C	-193
CCCC(=O)N=C[N+](=O)[O-] + C (methane) → CC(=O)N=C[N+](=O)[O-] + CCC (propane)	exchange of groups with methane	14
CCCC(=O)N=C[N+](=O)[O-] + ClCl (chlorine) → CCC(Cl)C(=O)N=C[N+](=O)[O-] + Cl (hydrogen chloride)	chlorination of a saturated carbon	-113
CCCC(=O)N=C[N+](=O)[O-] + [H][H] (hydrogen) → CCCC(=O)NC[N+](=O)[O-]	hydrogenation of the C=N bond	-168
CCCC(=O)N=C[N+](=O)[O-] + C (methane) → CCCC (butane) + O=CN=C[N+](=O)[O-]	exchange of groups with methane	51
CNc1ccc2c(c1)CC(OC(F)(F)F)CC2 + O[N+](=O)[O-] (nitric acid) → CNc1cc2c(c([N+](=O)[O-])c1)CCC(OC(F)(F)F)C2 + O (water)	nitration of the aromatic ring with nitric acid	-121
CNc1ccc2c(c1)CC(OC(F)(F)F)CC2 + ClCl (chlorine) → CNc1ccc2c(c1Cl)CC(OC(F)(F)F)CC2 + Cl (hydrogen chloride)	chlorination of the aromatic ring	-128
CNc1ccc2c(c1)CC(OC(F)(F)F)CC2 + O[N+](=O)[O-] (nitric acid) → CNc1ccc2c(c1[N+](=O)[O-])CC(OC(F)(F)F)CC2 + O (water)	nitration of the aromatic ring with nitric acid	-121
CNc1ccc2c(c1)CC(OC(F)(F)F)CC2 + ClCl (chlorine) → CNc1cc(Cl)c2c(c1)CC(OC(F)(F)F)CC2 + Cl (hydrogen chloride)	chlorination of the aromatic ring	-126
NC1CCC(CO)C1 + C (methane) → CC1CCC(N)C1 + CO (methanol)	exchange of groups with methane	39
NC1CCC(CO)C1 → C=C1CCC(N)C1 + O (water)	loss of water	41
NC1CCC(CO)C1 + ClCl (chlorine) → NC1(Cl)CCC(CO)C1 + Cl (hydrogen chloride)	chlorination of a saturated carbon	-149
NC1CCC(CO)C1 + ClCl (chlorine) → NC1CC(Cl)C(CO)C1 + Cl (hydrogen chloride)	chlorination of a saturated carbon	-118
CN(C=CS(C)(=O)=O)Cc1ccc(N)cc1 + Cl (hydrogen chloride) → CN(Cc1ccc(N)cc1)C(Cl)CS(C)(=O)=O	addition of hydrogen chloride to the C=C bond	-42
CN(C=CS(C)(=O)=O)Cc1ccc(N)cc1 + ClCl (chlorine) → CN(C=CS(C)(=O)=O)C(Cl)c1ccc(N)cc1 + Cl (hydrogen chloride)	chlorination of a saturated carbon	-129
CN(C=CS(C)(=O)=O)Cc1ccc(N)cc1 + ClCl (chlorine) → CN(C=CS(C)(=O)=O)Cc1ccc(N)c(Cl)c1 + Cl (hydrogen chloride)	chlorination of the aromatic ring	-127
CN(C=CS(C)(=O)=O)Cc1ccc(N)cc1 + Br (hydrogen bromide) → CN(Cc1ccc(N)cc1)C(Br)CS(C)(=O)=O	addition of hydrogen bromide to the C=C bond	-59